Geometry (calculated, gas phase, Å, at the energy minimum)

CNc1cn(CO)c(C#N)c1C[C@@H]1CC[C@@H]2CCCCS[C@@H]2CC1, C19H29N3OS:

Rotational constants (GHz): 0.402, 0.104, 0.094

53
C19H29N3OS
C 4.8201 -1.2110 -0.6077
N 3.7674 -0.2805 -0.9637
C 3.5525 0.7678 -0.0684
C 4.3766 1.1710 0.9636
N 3.8538 2.3134 1.5162
C 4.3155 2.9506 2.7226
O 3.7872 2.3837 3.8925
C 2.6790 2.6071 0.8641
C 1.8778 3.7043 1.2588
N 1.2261 4.5956 1.6185
C 2.4626 1.6796 -0.1376
C 1.3328 1.6303 -1.1088
C 0.2978 0.5335 -0.8069
C -0.5931 0.3452 -2.0378
C -1.9569 -0.2984 -1.7988
C -1.9696 -1.5466 -0.9071
C -3.0283 -2.5524 -1.3936
C -4.4509 -1.9984 -1.5599
C -5.3815 -2.1658 -0.3607
C -4.7808 -1.8007 0.9953
S -3.6743 -0.3694 1.0142
C -2.1141 -1.2172 0.5864
C -0.9435 -0.4401 1.1939
C -0.4792 0.8271 0.4773
H 4.6990 -1.6336 0.3964
H 5.7817 -0.7002 -0.6486
H 4.8407 -2.0204 -1.3321
H 2.9077 -0.7441 -1.2116
H 5.2940 0.7546 1.3391
H 5.3925 2.8220 2.7757
H 4.0759 4.0113 2.6507
H 2.8753 2.6707 3.9848
H 1.7394 1.4660 -2.1111
H 0.8203 2.5956 -1.1300
H 0.8453 -0.4009 -0.6316
H -0.0363 -0.2358 -2.7786
H -0.7636 1.3262 -2.4917
H -2.3725 -0.5565 -2.7758
H -2.6403 0.4379 -1.3723
H -1.0002 -2.0533 -1.0066
H -3.0395 -3.4246 -0.7318
H -2.6871 -2.9156 -2.3656
H -4.9246 -2.4890 -2.4119
H -4.3966 -0.9403 -1.8138
H -5.7204 -3.2040 -0.3010
H -6.2711 -1.5580 -0.5336
H -5.5736 -1.5774 1.7084
H -4.2111 -2.6348 1.4071
H -2.1700 -2.1651 1.1293
H -0.0878 -1.1214 1.2450
H -1.2111 -0.1984 2.2235
H -1.3196 1.4958 0.2697
H 0.1766 1.3644 1.1655

CNc1cn(CO)c(C#N)c1C[C@@H]1CC[C@@H]2CCCCS[C@H]2CC1, C19H29N3OS:

Rotational constants (GHz): 0.420, 0.097, 0.093

53
C19H29N3OS
C 4.3153 0.6385 -1.2746
N 3.1758 0.0184 -0.6267
C 3.2301 -0.0331 0.7689
C 4.1263 0.6210 1.5932
N 3.8102 0.3323 2.8956
C 4.4090 0.9273 4.0635
O 3.8139 2.1398 4.4412
C 2.7103 -0.4920 2.8980
C 2.1256 -0.9375 4.1065
N 1.6471 -1.2799 5.1077
C 2.3195 -0.7458 1.5956
C 1.1423 -1.5645 1.1736
C -0.1970 -0.8233 1.3151
C -1.3461 -1.7163 0.8416
C -1.6087 -1.7081 -0.6669
C -2.6378 -0.6631 -1.1297
C -3.1638 -1.0525 -2.5209
C -4.5121 -0.4351 -2.9155
C -4.4315 0.8345 -3.7575
C -3.3920 1.8402 -3.2768
S -3.3061 2.0548 -1.4844
C -2.0856 0.7651 -1.0587
C -1.5002 1.1676 0.3009
C -0.1428 0.5250 0.5946
H 5.2733 0.1936 -0.9813
H 4.2022 0.5548 -2.3520
H 4.3394 1.6977 -1.0205
H 2.9554 -0.8826 -1.0223
H 4.9524 1.2701 1.3638
H 4.3662 0.1937 4.8685
H 5.4451 1.1524 3.8288
H 2.9685 1.9497 4.8556
H 1.1026 -2.4807 1.7669
H 1.2645 -1.8717 0.1303
H -0.3468 -0.6329 2.3826
H -1.1371 -2.7373 1.1689
H -2.2679 -1.4252 1.3502
H -0.6747 -1.5833 -1.2261
H -1.9972 -2.6876 -0.9510
H -3.4860 -0.7176 -0.4367
H -2.4028 -0.8359 -3.2791
H -3.2791 -2.1377 -2.5202
H -5.0930 -1.1703 -3.4747
H -5.0756 -0.2245 -2.0055
H -4.1933 0.5754 -4.7933
H -5.4139 1.3094 -3.7716
H -3.5950 2.8265 -3.6922
H -2.3907 1.5581 -3.6053
H -1.2871 0.8658 -1.8034
H -2.2181 0.9510 1.0973
H -1.3741 2.2505 0.2868
H 0.4560 1.2097 1.1970
H 0.4054 0.4161 -0.3459

CNc1cn(CO)c(C#N)c1C[C@@H]1CC[C@H]2CCCCS[C@@H]2CC1, C19H29N3OS:

Rotational constants (GHz): 0.429, 0.097, 0.088

53
C19H29N3OS
C 2.4334 -4.9231 -0.4347
N 2.0250 -3.5714 -0.1043
C 2.4824 -2.5718 -0.9632
C 2.9972 -2.7295 -2.2345
N 3.2344 -1.4858 -2.7652
C 3.9421 -1.2175 -3.9905
O 5.3374 -1.2101 -3.8410
C 2.9137 -0.5458 -1.8138
C 3.0933 0.8363 -2.0549
N 3.2627 1.9655 -2.2659
C 2.4310 -1.1783 -0.6838
C 1.9014 -0.5416 0.5559
C 0.3679 -0.5728 0.6582
C -0.2421 0.2163 -0.4971
C -1.7586 0.3997 -0.4837
C -2.2688 1.4049 0.5590
C -3.5557 2.0683 0.0300
C -4.4582 2.7627 1.0472
C -3.8461 3.9429 1.7917
C -2.5144 3.6335 2.4718
S -2.4109 2.0273 3.2960
C -2.4982 0.7846 1.9398
C -1.5428 -0.3432 2.3328
C -0.0657 -0.0862 2.0395
H 1.9524 -5.2273 -1.3641
H 2.1017 -5.5981 0.3493
H 3.5171 -5.0250 -0.5604
H 2.1984 -3.3388 0.8614
H 3.2103 -3.6154 -2.8058
H 3.7116 -2.0151 -4.6905
H 3.5782 -0.2679 -4.3830
H 5.5900 -0.4033 -3.3852
H 2.2404 0.4968 0.6064
H 2.3237 -1.0461 1.4310
H 0.0500 -1.6176 0.5607
H 0.2201 1.2106 -0.5245
H 0.0428 -0.2755 -1.4300
H -2.2695 -0.5615 -0.3698
H -2.0485 0.7790 -1.4668
H -1.4885 2.1627 0.6472
H -3.2792 2.7702 -0.7622
H -4.1489 1.2846 -0.4518
H -5.3554 3.1073 0.5290
H -4.7984 2.0338 1.7849
H -4.5614 4.2787 2.5441
H -3.6898 4.7793 1.1044
H -1.6843 3.7313 1.7757
H -2.3244 4.3418 3.2786
H -3.5103 0.3733 1.9626
H -1.6816 -0.5325 3.3995
H -1.8537 -1.2596 1.8236
H 0.1602 0.9781 2.1601
H 0.5367 -0.6088 2.7864

CNc1cn(CO)c(C#N)c1C[C@@H]1CC[C@H]2CCCCS[C@H]2CC1, C19H29N3OS:

Rotational constants (GHz): 0.448, 0.093, 0.088

53
C19H29N3OS
C 5.2720 0.3160 0.0505
N 4.0374 -0.2739 0.5282
C 3.4993 -1.2864 -0.2668
C 4.0967 -1.9200 -1.3395
N 3.2443 -2.8912 -1.8013
C 3.5620 -3.8956 -2.7841
O 4.1965 -5.0247 -2.2454
C 2.1180 -2.8837 -1.0123
C 1.0658 -3.8058 -1.2202
N 0.2170 -4.5789 -1.3940
C 2.2348 -1.8989 -0.0491
C 1.2369 -1.5295 0.9945
C 0.4280 -0.2588 0.6808
C -0.3457 0.1434 1.9353
C -1.3292 1.3020 1.7865
C -2.5536 0.9344 0.9376
C -3.8612 1.4435 1.5619
C -3.9536 2.9581 1.7836
C -4.6845 3.7168 0.6784
C -4.2802 3.3102 -0.7356
S -2.5086 3.0427 -0.9703
C -2.3756 1.2774 -0.5444
C -1.0227 0.8402 -1.1241
C -0.4302 -0.4570 -0.5697
H 6.0628 -0.4329 0.0813
H 5.1995 0.6961 -0.9751
H 5.5564 1.1314 0.7096
H 3.3476 0.4180 0.7765
H 5.0573 -1.7742 -1.8001
H 2.6375 -4.1635 -3.2957
H 4.2594 -3.4601 -3.4933
H 3.5466 -5.5345 -1.7552
H 1.7615 -1.3902 1.9440
H 0.5368 -2.3570 1.1373
H 1.1336 0.5505 0.4478
H -0.8984 -0.7319 2.2956
H 0.3827 0.3845 2.7146
H -0.8297 2.1822 1.3713
H -1.6629 1.5887 2.7864
H -2.6371 -0.1584 0.9602
H -3.9548 0.9396 2.5263
H -4.7108 1.1001 0.9632
H -2.9492 3.3691 1.8914
H -4.4691 3.1568 2.7245
H -4.5100 4.7859 0.8109
H -5.7625 3.5596 0.7760
H -4.5712 4.0784 -1.4509
H -4.7794 2.3893 -1.0390
H -3.1747 0.7773 -1.0993
H -0.2925 1.6403 -0.9646
H -1.1437 0.7625 -2.2048
H -1.2096 -1.2006 -0.3772
H 0.2104 -0.8868 -1.3423

OCc1ccc(-c2ccccc2)nc1, C12H11NO:

Rotational constants (GHz): 2.592, 0.310, 0.284

25
C12H11NO
O -1.1716 -1.9431 4.3266
C -1.7465 -2.2331 3.0609
C -1.1520 -1.4106 1.9539
C -1.0723 -0.0221 2.0457
C -0.5155 0.6919 1.0012
C -0.0380 0.0050 -0.1223
C 0.5759 0.7242 -1.2613
C 1.2179 1.9508 -1.0803
C 1.7946 2.6125 -2.1576
C 1.7315 2.0584 -3.4308
C 1.0943 0.8356 -3.6190
C 0.5255 0.1696 -2.5421
N -0.1227 -1.3265 -0.2243
C -0.6634 -1.9989 0.7941
H -0.2281 -2.1075 4.2663
H -1.6568 -3.2953 2.8190
H -2.8062 -2.0084 3.1721
H -1.4457 0.4823 2.9269
H -0.4716 1.7702 1.0364
H 1.2954 2.3798 -0.0909
H 2.3016 3.5539 -1.9999
H 2.1813 2.5714 -4.2689
H 1.0419 0.4008 -4.6072
H 0.0383 -0.7849 -2.6753
H -0.7076 -3.0761 0.6768

NCc1ccc2c(/C=C/c3nnon3)cccc2c1, C14H12N4O:

Rotational constants (GHz): 0.750, 0.162, 0.136

31
C14H12N4O
N -4.4228 2.0646 -0.9292
C -4.0930 1.5115 0.3833
C -2.7334 0.8686 0.3592
C -1.6230 1.5936 -0.1393
C -0.3690 1.0435 -0.1504
C -0.1409 -0.2705 0.3375
C 1.1507 -0.8825 0.3412
C 2.3259 -0.1293 -0.1057
C 3.3752 -0.6752 -0.7380
C 4.5328 0.1057 -1.1175
N 4.6732 1.4662 -0.8764
N 5.7837 1.8180 -1.3319
O 6.4029 0.6990 -1.8837
N 5.5799 -0.3691 -1.7303
C 1.2855 -2.1784 0.7974
C 0.1752 -2.9109 1.2566
C -1.0697 -2.3367 1.2694
C -1.2545 -1.0100 0.8137
C -2.5393 -0.4091 0.8147
H -5.3015 2.5629 -0.8903
H -4.5331 1.3178 -1.6028
H -4.8194 0.7817 0.7562
H -4.0807 2.3422 1.0918
H -1.7874 2.5886 -0.5283
H 0.4538 1.6178 -0.5509
H 2.3519 0.9343 0.0965
H 3.4002 -1.7219 -1.0072
H 2.2689 -2.6269 0.8346
H 0.3139 -3.9212 1.6138
H -1.9274 -2.8879 1.6317
H -3.3786 -0.9867 1.1842